**Conformers, calculated (gas phase, atoms numbered as in the SMILES, hydrogens last, from a machine-learned potential, ±0.4 kJ/mol)**

**CC#CCC(=C=O)c1ccc(C)cc1**

| conformer | shape | energy above the lowest (kJ/mol) |
| --- | --- | --- |
| 1 | C3-C4-C5-C6 -1°; C4-C5-C8-C9 -178° | 0.0 |
| 2 | C3-C4-C5-C6 109°; C4-C5-C8-C9 5° | 2.4 |
| 3 | C3-C4-C5-C6 110°; C4-C5-C8-C9 4° | 2.5 |
| 4 | C3-C4-C5-C6 112°; C4-C5-C8-C9 180° | 2.6 |
| 5 | C3-C4-C5-C6 109°; C4-C5-C8-C9 9° | 2.7 |

**CC#CCC(N)=C=O**

| conformer | shape | energy above the lowest (kJ/mol) |
| --- | --- | --- |
| 1 | C3-C4-C5-N6 63°; C4-C5-N6-H14 -90° | 0.0 |
| 2 | C3-C4-C5-N6 64°; C4-C5-N6-H14 -92° | 0.1 |

**CC(=C=O)C(=O)O**

| conformer | shape | energy above the lowest (kJ/mol) |
| --- | --- | --- |
| 1 | C1-C2-C5-O6 0°; C2-C5-O7-H11 -180° | 0.0 |
| 2 | C1-C2-C5-O6 -180°; C2-C5-O7-H11 -180° | 6.1 |
| 3 | C1-C2-C5-O6 0°; C2-C5-O7-H11 0° | 31.0 |

**CC(=C=O)C(C)C**

| conformer | shape | energy above the lowest (kJ/mol) |
| --- | --- | --- |
| 1 | C1-C2-C5-C6 62° | 0.0 |
| 2 | C1-C2-C5-C6 64° | 2.3 |